Electron affinities of radicals (calculated, isolated molecules, 298.15 K, ±2 kJ/mol)

radical: anion, electron affinity (kJ/mol)
- O=C(O)[CH]C(=O)C1CO1: O=C(O)[CH-]C(=O)C1CO1, 329.7
- [O]C(=O)CC(=O)C1CO1: O=C([O-])CC(=O)C1CO1, 384.0